# Computed electron affinities of radicals (isolated molecules, 298.15 K, ±2 kJ/mol)

| radical | anion | electron affinity (kJ/mol) |
| --- | --- | --- |
| C=CCC[SiH2]C([NH])=O | C=CCC[SiH2]C([NH-])=O | 279 |
| CC(C)N1CCC(C[O])CC1=O | CC(C)N1CCC(C[O-])CC1=O | 218 |
| CC(C)N1CCC(CO)[CH]C1=O | CC(C)N1CCC(CO)[CH-]C1=O | 166 |
| [CH2]C(=O)CSSCC1CCC1 | [CH2-]C(=O)CSSCC1CCC1 | 228 |
| CC(=O)[CH]SSCC1CCC1 | CC(=O)[CH-]SSCC1CCC1 | 228 |
| [NH]CN1CCN(C(=O)O)CC1 | [NH-]CN1CCN(C(=O)O)CC1 | 126 |
| NCN1CCN(C([O])=O)CC1 | NCN1CCN(C(=O)[O-])CC1 | 332 |